## Geometry, calculated (gas phase, Å, at the energy minimum)

18
C4H8BrNO3S
N 0.637 0.108 0.809
O -0.553 1.987 1.300
C -0.544 -0.674 0.569
H 1.992 -1.195 -0.059
H 2.697 0.215 0.788
C 1.906 -0.526 0.788
C -1.398 0.789 -1.663
H -2.290 1.069 -1.112
H -1.604 0.724 -2.730
O 0.322 -1.154 -1.844
H -0.413 -1.697 0.923
Br 2.212 -1.641 2.384
H -0.586 1.483 -1.472
O -2.039 -1.709 -1.283
C 0.504 1.404 1.235
H -1.400 -0.212 1.055
S -0.911 -0.834 -1.180
H 1.467 1.863 1.492
SMILES: CS(=O)(=O)CN(C=O)CBr

21
C5H9F2NO3S
H 0.244 -0.807 2.529
C -2.225 -0.359 -0.982
H 0.478 2.248 0.104
C -0.029 -1.182 1.535
C 0.960 1.864 0.996
F 1.927 2.727 1.398
H 2.346 0.556 0.042
F 0.034 1.797 1.993
O -0.735 -0.812 -3.077
S -0.687 -0.145 -1.812
H 2.113 0.274 1.768
H 1.421 -0.984 -1.374
O -0.847 -2.057 1.353
O -0.326 1.245 -1.746
H -2.166 0.088 0.007
H -2.958 0.162 -1.595
C 0.492 -1.054 -0.808
N 0.653 -0.554 0.527
H 0.151 -2.087 -0.772
C 1.601 0.500 0.832
H -2.448 -1.419 -0.917
SMILES: CS(=O)(=O)CN(C=O)CC(F)F

22
C6H10N2O3S
N 0.716 0.291 0.742
O -0.547 1.904 1.742
H 1.114 2.310 0.645
O -0.892 -1.847 -0.913
H 0.517 -1.644 1.517
C -0.078 -0.750 1.331
N 0.225 1.825 -2.419
S -1.442 -1.353 0.320
C -2.401 0.079 -0.038
H -3.268 -0.291 -0.581
H -2.693 0.554 0.894
H 1.021 -1.120 -1.701
H -1.822 0.755 -0.661
C 1.892 -0.002 -0.056
C 1.607 -0.217 -1.548
H 2.583 0.831 0.062
O -2.190 -2.233 1.166
C 0.849 0.913 -2.080
C 0.405 1.586 1.065
H 2.376 -0.892 0.344
H 2.549 -0.307 -2.088
H -0.520 -0.390 2.258
SMILES: CS(=O)(=O)CN(C=O)CCC#N

25
C6H13NO4S
H -0.596 1.289 1.347
H 2.498 -0.189 0.875
C 0.712 -0.871 1.873
C 1.610 -0.780 0.645
C 0.019 -0.900 -1.280
H 1.952 -1.776 0.358
O -1.828 0.241 0.258
H -0.274 -1.235 1.585
N 0.992 -0.172 -0.530
O -2.477 -1.623 -1.248
H -1.991 0.254 -3.242
C 0.584 0.445 2.629
H -3.157 0.987 -2.106
H 1.550 0.712 3.060
O 0.216 1.534 1.807
H -1.462 1.596 -2.178
C 1.325 1.072 -0.954
H 1.138 -1.613 2.553
S -1.719 -0.428 -1.013
H 0.033 -1.951 -0.999
C -2.113 0.734 -2.275
H -0.121 0.320 3.456
O 0.821 1.603 -1.927
H 0.191 -0.799 -2.352
H 2.094 1.551 -0.339
SMILES: CS(=O)(=O)CN(C=O)CCCO